**Geometry (computed, gas phase, Å, at the energy minimum)**

17
C5H8N2O2
C -0.6658 1.4922 0.0596
H 1.0172 1.6970 1.2595
C -0.5939 -1.1998 0.7925
H 0.8600 -0.6818 -1.1976
O 1.6106 -0.0721 -1.4276
O 2.4220 1.8722 -0.7263
H -1.5539 -0.7265 0.9796
N -0.5075 -1.5780 -0.6340
C 0.6109 0.9729 0.5536
N 0.4397 -0.3037 1.2464
H -0.5294 -2.0910 1.4121
C -1.7027 1.9209 -0.3795
H -0.4524 -2.5788 -0.7563
H 1.3303 -0.7720 1.3314
C 1.6365 0.9712 -0.6078
H -2.6095 2.3230 -0.7584
H -1.3123 -1.2457 -1.1473
SMILES: C#C[C@@H](NCN)C(=O)O

22
C8H10O4
C -0.4965 0.3708 1.8276
O -0.0704 -2.1567 -1.4750
C 1.1230 -1.7053 -0.8325
C 0.9438 -0.5262 0.0839
H 1.9221 -0.0801 0.2929
O -1.3703 3.0689 -0.6064
H 0.8090 -0.7182 -2.7766
H 0.1936 1.0798 2.2873
H 0.9230 -1.2746 2.1479
O -1.7927 2.9288 1.5685
H -0.4927 -1.6887 1.1808
H -1.8838 0.3862 0.1766
C -1.0017 0.9485 0.5096
H -0.8999 2.5222 -1.2629
H 1.7155 -2.5073 -0.4034
O 0.2541 1.1442 -1.5560
C 1.0065 -1.6602 -2.2876
C -1.4149 2.4103 0.5556
C 0.0840 0.5911 -0.4895
C 0.2340 -0.9024 1.3933
H -1.2983 0.1877 2.5357
H 1.5125 -2.4189 -2.8698
SMILES: O=C(O)[C@@H]1CC[C@@H]([C@@H]2CO2)C1=O

22
C8H10O4
C -1.2450 -1.3489 0.6236
H -0.6856 0.5862 -1.3198
H 1.1460 3.8113 -0.9736
C -1.4566 0.1697 0.6510
H 0.5700 2.5381 -2.1672
O 0.1472 -3.7963 -0.0002
O 2.1043 -2.7849 -0.2834
O -0.8421 3.1112 -0.6793
H -1.7171 -1.8641 1.4545
H -2.4538 0.4686 0.3400
H 0.3348 2.4063 0.9302
C -0.3691 0.7148 -0.2782
H -1.6426 -1.7779 -0.2965
C 0.0189 2.1468 -0.0761
C 0.2729 -1.4974 0.6302
H 0.6565 -1.4210 1.6552
C 0.4940 2.9735 -1.1792
H -1.2927 0.5527 1.6615
C 0.7854 -0.2502 -0.0758
C 0.8162 -2.8053 0.0771
H 2.4225 -1.8637 -0.2822
O 1.9360 -0.0694 -0.4119
SMILES: O=C(O)[C@@H]1CC[C@@H]([C@H]2CO2)C1=O

22
C8H10O4
C 0.6270 -2.1266 1.5452
C 1.3622 0.5986 -0.2008
O -1.7860 -0.9154 0.2542
H 1.9170 -1.0807 -1.4466
H -2.8079 2.8949 -0.3309
O -0.5280 -2.5294 2.0880
H 1.9708 1.2810 -0.7874
C -0.8939 1.8300 -0.1070
O 1.6620 -2.1805 2.1447
H -1.2652 -2.2664 1.5106
C 1.7463 -0.8746 -0.3901
H -0.1987 0.6015 -1.6873
C 0.5212 -1.6450 0.0949
H -0.8658 1.9966 0.9654
C -0.6421 -0.6712 -0.0623
C -0.1164 0.6478 -0.5950
C -2.0280 2.3595 -0.8546
H 0.2982 -2.5380 -0.4932
H -2.3154 1.8818 -1.7826
O -0.7564 3.0193 -0.8843
H 1.4652 0.8744 0.8517
H 2.6343 -1.1576 0.1673
SMILES: O=C(O)[C@@H]1CC[C@H]([C@@H]2CO2)C1=O

32
C10H10N6O5S
N -1.1997 0.6206 0.6624
N -0.7822 1.8948 4.0471
H 0.5637 -1.8806 0.3912
O 1.9889 0.5724 2.2326
H 3.3438 0.3586 0.3175
C 0.8293 -0.3737 -1.7945
H -2.9744 2.7846 2.3500
C 1.5561 -0.3593 -0.5937
C 2.3117 1.0468 -2.8175
C -2.1050 -2.7469 -2.1880
O -1.4544 2.7622 4.5953
N 1.1260 -1.0413 0.5628
H -1.9020 -3.6886 -2.6929
S 0.9240 -0.3417 2.0042
N -2.2199 1.4824 0.8320
H -2.8183 -2.9455 -1.3916
N -0.3848 -1.0573 -2.0186
N 1.1949 0.3242 -2.8680
O 0.5971 -1.3808 2.9131
C 2.7508 0.3573 -0.5833
H -2.8653 1.6218 0.0761
O -0.2513 -2.9279 -0.7117
C -0.5327 0.6550 1.8061
H -0.8444 -0.6980 -2.8394
C -1.1475 1.5553 2.7025
C -2.2339 2.0712 2.0381
C -0.8240 -2.2616 -1.5612
C 3.1336 1.0787 -1.7020
H -2.5360 -2.0428 -2.8951
H 4.0470 1.6536 -1.7060
H 2.5525 1.6094 -3.7089
O 0.1565 1.2973 4.5414
SMILES: CC(=O)Nc1ncccc1NS(=O)(=O)c1n[nH]cc1[N+](=O)[O-]

9
C3H3ClFN
C -0.1270 1.0126 0.0760
Cl 0.9647 1.3569 2.3557
C 0.1321 -0.4116 0.1123
H 0.6444 -0.8525 0.9529
C -0.2737 -1.1630 -0.9096
F -0.0641 -2.4753 -0.9365
H -0.6346 1.4107 -0.7989
N 0.1527 1.9248 0.9338
H -0.7944 -0.8026 -1.7857
SMILES: F/C=C/C=N\Cl